Distorted molecules: calculated positions (Å) and forces (eV/Å, ±0.009); atoms in the order of the SMILES, hydrogens last

C/C(=C/CC(=O)O)c1ccc(N)cc1:

Energy above the relaxed shape: 9.176 eV

Positions:
C1 -2.525 0.694 1.149
C2 -0.983 0.208 0.947
C3 -0.234 -0.063 2.234
C4 1.172 -0.823 2.201
C5 2.144 0.232 2.636
O6 2.826 0.831 1.837
O7 1.971 0.447 3.944
C8 -0.469 -0.056 -0.360
C9 -1.342 -0.592 -1.172
C10 -1.095 -0.792 -2.556
C11 0.306 -0.354 -2.921
N12 0.647 -0.730 -4.296
C13 1.044 0.393 -2.187
C14 0.762 0.753 -0.748
H15 -3.195 0.172 0.676
H16 -2.662 1.641 0.731
H17 -2.600 0.872 2.182
H18 -0.824 -0.050 3.020
H19 1.300 -1.145 1.153
H20 1.093 -1.636 2.904
H21 2.476 0.972 4.235
H22 -2.149 -0.905 -1.029
H23 -1.575 -1.257 -3.330
H24 0.134 -0.605 -5.139
H25 1.499 0.338 -4.658
H26 2.044 0.775 -2.474
H27 1.290 1.174 -0.084

Forces:
C1 6.538 1.747 1.489
C2 0.083 -0.642 6.662
C3 0.757 -0.575 -9.047
C4 -2.421 1.433 -0.483
C5 -0.664 -0.882 -1.784
O6 0.247 0.256 1.355
O7 -10.338 -11.218 -5.986
C8 4.570 5.581 2.690
C9 8.503 1.386 -9.041
C10 6.354 2.619 2.819
C11 -7.182 -3.542 -5.477
N12 5.722 4.182 0.384
C13 4.946 4.759 6.532
C14 -7.589 -8.438 -8.005
H15 -3.587 -3.696 -1.881
H16 0.321 1.842 -0.901
H17 -0.788 -0.430 1.299
H18 -2.200 0.303 4.090
H19 0.389 0.110 0.728
H20 0.202 -0.316 0.134
H21 11.196 11.850 6.327
H22 -12.119 -4.378 3.976
H23 -1.857 -1.143 -1.172
H24 -1.860 0.145 0.176
H25 -2.516 -3.926 1.252
H26 -0.783 -0.348 -0.567
H27 4.075 3.323 4.434

C=C/C=C(\Oc1ccccc1)C(=O)CF:

Energy above the relaxed shape: 2.197 eV

Positions:
C1 0.754 2.103 -3.587
C2 0.706 1.684 -2.231
C3 -0.556 1.696 -1.575
C4 -0.657 1.301 -0.289
O5 0.474 0.938 0.464
C6 0.603 -0.535 0.629
C7 -0.034 -1.381 -0.117
C8 0.200 -2.811 0.206
C9 1.093 -3.210 1.114
C10 1.822 -2.265 1.862
C11 1.634 -0.838 1.547
C12 -1.967 1.259 0.456
O13 -2.933 1.589 -0.061
C14 -1.783 1.117 1.927
F15 -3.052 1.241 2.531
H16 -0.147 2.413 -4.113
H17 1.739 1.947 -4.155
H18 1.562 1.271 -1.879
H19 -1.397 2.062 -1.955
H20 -0.751 -1.220 -0.838
H21 -0.415 -3.566 -0.312
H22 1.232 -4.245 1.293
H23 2.428 -2.524 2.598
H24 2.109 -0.056 2.164
H25 -1.153 1.892 2.339
H26 -1.418 0.218 2.160

Forces:
C1 1.566 -1.549 1.981
C2 -2.276 2.174 -5.736
C3 3.360 -1.485 3.411
C4 0.565 -0.847 0.449
O5 -0.770 -2.021 -0.440
C6 3.119 5.626 1.713
C7 -0.489 -6.105 0.251
C8 -2.064 1.834 -2.356
C9 1.243 0.445 1.479
C10 -2.946 4.333 -4.063
C11 -0.381 -3.132 1.471
C12 6.107 0.228 1.567
O13 -5.733 1.144 -2.626
C14 -3.034 2.736 0.390
F15 0.830 -0.132 -0.223
H16 0.331 0.122 0.096
H17 -1.770 0.509 0.808
H18 2.151 -1.025 1.645
H19 -3.216 1.397 -2.080
H20 -1.302 0.890 -1.360
H21 0.453 0.593 0.134
H22 0.087 -0.766 0.247
H23 2.748 -1.141 3.002
H24 -0.308 -0.518 -0.670
H25 0.223 0.236 -0.160
H26 1.506 -3.545 1.068